Proton affinities of CC(=O)NCc1ccc(C#N)cc1, calculated (gas phase, 298.15 K, ±0.6 kcal/mol)

ion formed: atom | proton affinity (kcal/mol)
CC(=[OH+])NCc1ccc(C#N)cc1: O | 209.2
CC(=O)NCc1ccc(C#[NH+])cc1: N | 197.3